Isomers (computed, isolated molecules, 298.15 K):

C8H11F3N4O3 (±3 kJ/mol)

isomer	ΔH relative to the lowest isomer listed (kJ/mol)
CC(C)(COC(=O)n1ncnn1)COC(F)(F)F	0
NC[C@@H](OC(F)F)[C@](F)(NO)c1nnccc1O	166
CC(C)(CC(F)(F)F)c1[nH]nnc1OC[N+](=O)[O-]	248

C7H11ClO (±0.8 kJ/mol)

isomer	ΔH relative to the lowest isomer listed (kJ/mol)
ClC[C@@H]1O[C@H]1C1CCC1	0
ClC[C@@H]1O[C@@H]1C1CCC1	6

C10H16BNO2 (±3 kJ/mol)

isomer	ΔH relative to the lowest isomer listed (kJ/mol)
Cc1ccc(C[C@@H](CN)B(O)O)cc1	0
NC[C@@H](CB(O)O)Cc1ccccc1	7
CC(C)c1ccccc1NCB(O)O	21

C6H8F3NO4 (±3 kJ/mol)

isomer	ΔH relative to the lowest isomer listed (kJ/mol)
COC(=O)[C@@H](N)C(=O)OCC(F)(F)F	0
COCCC(=O)O/N=C\OC(F)(F)F	235

C11H8N2O2S (±1.1 kJ/mol)

isomer	ΔH relative to the lowest isomer listed (kJ/mol)
N#Cc1ccc([C@@H]2C(=O)NC(=O)[C@H]2S)cc1	0
N#Cc1ccc([C@@H]2C(=O)NC(=O)[C@@H]2S)cc1	3

C7H11ClO (±1.7 kJ/mol)

isomer	ΔH relative to the lowest isomer listed (kJ/mol)
C[C@@H]1C[C@@H](Cl)CCC1=O	0
CC(=O)C/C=C/CCCl	89
C=C[C@@H]1CCC[C@@H](Cl)O1	97
CC(=O)C[C@@H](Cl)C1CC1	109
C=C[C@@H](CC=O)CCCl	119
OCC/C=C/C=C/CCl	147
C=CC/C=C/[C@@H](O)CCl	159
O[C@@H](Cl)/C=C/C1CCC1	170
CC#C[C@@H](CO)CCCl	193
C=C(CC)CO/C=C\Cl	195
OCCC=C=CCCCl	204
C=CCC[C@@H](Cl)[C@@H]1CO1	207

C6H11FO2 (±0.8 kJ/mol)

isomer	ΔH relative to the lowest isomer listed (kJ/mol)
O[C@@H](F)[C@@H](O)CC1CC1	0
O[C@H](CC1CC1)[C@@H](O)F	2

C8H15NO2 (±0.9 kJ/mol)

isomer	ΔH relative to the lowest isomer listed (kJ/mol)
CC(=O)C/C(=N\O)C(C)(C)C	0
CC(=O)C/C(=N/O)C(C)(C)C	17